**Geometry and vibrations (calculated, isolated molecules, Å, at the energy minimum)**

**C=C[C@H]1C[C@@H](C)[C@H](S(C)(=O)=O)N1, C8H15NO2S**

27
C=C[C@H]1C[C@@H](C)[C@H](S(C)(=O)=O)N1 C8H15NO2S
C -0.830 0.683 -3.892
C -1.020 -0.059 -2.802
C -0.430 0.260 -1.470
C -1.466 0.455 -0.365
C -0.718 0.137 0.942
C -1.570 -0.608 1.958
C 0.496 -0.691 0.473
S 2.062 0.168 0.775
C 2.259 0.084 2.531
O 3.093 -0.630 0.170
O 1.933 1.551 0.403
N 0.309 -0.895 -0.941
H -1.289 0.426 -4.835
H -0.210 1.569 -3.862
H -1.633 -0.953 -2.844
H 0.199 1.152 -1.551
H -2.274 -0.265 -0.508
H -1.890 1.456 -0.370
H -0.362 1.071 1.378
H -2.454 -0.027 2.219
H -1.902 -1.561 1.545
H -1.017 -0.808 2.876
H 0.604 -1.641 1.003
H 1.434 0.603 3.011
H 2.309 -0.958 2.836
H 3.198 0.587 2.751
H 1.170 -1.102 -1.432

Frequencies (harmonic, cm-1): 34, 57, 73, 96, 150, 187, 196, 237, 255, 270, 288, 328, 346, 379, 427, 453, 502, 541, 580, 649, 690, 741, 778, 821, 889, 912, 934, 947, 958, 965, 975, 1009, 1020, 1056, 1072, 1123, 1145, 1159, 1186, 1203, 1228, 1265, 1285, 1304, 1314, 1341, 1347, 1350, 1365, 1371, 1384, 1416, 1447, 1462, 1462, 1471, 1492, 1505, 1507, 1697, 3018, 3030, 3042, 3048, 3060, 3064, 3105, 3115, 3123, 3144, 3155, 3166, 3172, 3239, 3533
Zero-point energy: 6.240 eV
Entropy at 298.15 K (vibrations below 60 cm^-1 counted as 60): 472.9 J/(mol K)
Rotational constants (GHz): 1.243, 0.613, 0.479

**C=C(/C=C/C(C)(C)C)c1ccco1, C12H16O**

29
C=C(/C=C/C(C)(C)C)c1ccco1 C12H16O
C 1.473 1.825 -2.269
C 0.582 1.060 -1.612
C 0.988 0.357 -0.389
C 0.174 -0.097 0.571
C 0.590 -0.775 1.849
C 0.105 0.081 3.024
C -0.100 -2.141 1.911
C 2.098 -0.965 1.952
C -0.778 0.916 -2.122
C -1.729 -0.056 -2.015
C -2.819 0.343 -2.849
C -2.454 1.526 -3.397
O -1.219 1.892 -2.970
H 1.206 2.359 -3.168
H 2.481 1.927 -1.893
H 2.060 0.257 -0.268
H -0.897 0.042 0.461
H 0.336 -0.408 3.971
H 0.586 1.059 3.013
H -0.974 0.233 2.975
H -1.183 -2.032 1.840
H 0.233 -2.780 1.093
H 0.128 -2.641 2.853
H 2.620 -0.008 1.941
H 2.478 -1.575 1.132
H 2.343 -1.469 2.888
H -1.646 -0.960 -1.439
H -3.744 -0.180 -3.015
H -2.938 2.210 -4.069

Frequencies (harmonic, cm-1): 31, 56, 73, 115, 162, 184, 208, 238, 252, 284, 304, 309, 345, 366, 427, 444, 470, 559, 591, 608, 636, 673, 743, 755, 787, 833, 871, 884, 900, 903, 932, 946, 949, 961, 963, 991, 1010, 1035, 1050, 1057, 1110, 1141, 1204, 1226, 1244, 1254, 1305, 1321, 1342, 1367, 1396, 1401, 1425, 1427, 1435, 1486, 1491, 1494, 1510, 1510, 1526, 1534, 1602, 1653, 1703, 3023, 3026, 3031, 3099, 3103, 3106, 3107, 3110, 3112, 3147, 3159, 3167, 3258, 3261, 3275, 3292
Zero-point energy: 6.775 eV
Entropy at 298.15 K (vibrations below 60 cm^-1 counted as 60): 476.2 J/(mol K)
Rotational constants (GHz): 1.519, 0.411, 0.354